## Bonds broken and formed (computed, isolated molecules, 298.15 K, bond dissociation enthalpies in kcal/mol, from a machine-learned potential, ±0.6 kcal/mol)

O=[N+]([O-])NC1CC(Cc2ccccc2)CO1 + Cl -> O=[N+]([O-])NC1CC(Cc2ccccc2)C(Cl)O1 + [H][H]; broken C-H in O=[N+]([O-])NC1CC(Cc2ccccc2)CO1 95.2, Cl-H in Cl 103.0; formed C-Cl in O=[N+]([O-])NC1CC(Cc2ccccc2)C(Cl)O1 85.3, H-H in [H][H] 104.1; ΔH 198.2 - 189.4 = 8.8 kcal/mol

Cc1ccc(C=CC=NC2CO2)cc1 + C -> Cc1ccc(C)cc1 + C=CC=NC1CO1; broken C-C in Cc1ccc(C=CC=NC2CO2)cc1 119.6, C-H in C 104.7; formed C-C in Cc1ccc(C)cc1 103.2, C-H in C=CC=NC1CO1 112.5; ΔH 224.3 - 215.7 = 8.6 kcal/mol

CC(CO)C(C)(C)C + CCl -> CCO + CC(Cl)C(C)(C)C; broken C-C in CC(CO)C(C)(C)C 82.9, C-Cl in CCl 83.6; formed C-C in CCO 87.0, C-Cl in CC(Cl)C(C)(C)C 85.2; ΔH 166.5 - 172.2 = -5.7 kcal/mol

CSCC=O + C -> CC=O + CSC; broken C-C in CSCC=O 76.2, C-H in C 104.7; formed C-C in CC=O 84.4, C-H in CSC 93.5; ΔH 180.9 - 177.9 = 3.0 kcal/mol